Calculated positions (Å) and forces (eV/Å, ±0.009), a distorted molecule. Atoms in the order of the SMILES, hydrogens last

C=CCc1cc(-c2ccncc2)n[nH]1

Energy above the relaxed shape: 6.20 eV

25
positions, forces
C -3.76 2.54 1.93 11.46 -0.16 0.68
C -2.94 1.39 2.07 1.98 12.60 -0.89
C -1.44 1.58 2.00 -0.91 -2.54 7.76
C -0.78 0.87 1.02 2.50 -2.82 -3.76
C 0.34 0.01 0.84 0.74 0.82 7.31
C 0.43 -0.26 -0.44 0.05 -0.78 -6.39
C 1.39 -1.09 -1.29 0.29 1.04 19.50
C 2.33 -1.81 -0.37 0.54 -0.22 -5.22
C 3.29 -2.52 -1.02 -0.50 0.31 -4.30
N 3.44 -2.67 -2.50 -4.50 2.61 0.52
C 2.39 -2.01 -3.18 2.70 -1.30 2.79
C 1.40 -1.21 -2.46 2.05 -2.82 -15.61
N -0.54 0.34 -1.18 -1.24 0.53 1.61
N -1.29 0.98 -0.20 5.98 -3.42 -0.84
H -3.15 3.59 1.90 -1.80 -2.68 0.04
H -4.70 2.58 1.90 -7.30 0.00 -0.16
H -3.34 0.57 2.03 -3.75 -8.81 -0.12
H -1.08 2.53 2.22 0.18 2.51 -0.37
H -0.97 1.11 3.11 -1.33 0.80 -2.63
H 1.01 -0.34 1.75 -1.49 0.79 -2.31
H 2.47 -1.69 0.64 -0.43 0.48 2.40
H 4.14 -3.03 -0.73 1.34 -0.88 2.03
H 2.42 -2.05 -4.28 -0.10 -0.01 0.47
H 0.75 -0.70 -3.11 -1.30 0.91 -0.77
H -2.05 1.42 -0.40 -5.16 3.06 -1.76